Conformers of CCOCN(C)[C@@H]1NCC[C@](C)(SCNc2nnc(Br)[nH]2)[C@H]1C#N (computed, isolated molecules, atoms numbered as in the SMILES, hydrogens last, ±0.004 eV)

{"conformer": "1", "shape": "C1-C2-O3-C4 83°; C2-O3-C4-N5 109°; O3-C4-N5-C6 -67°; C4-N5-C7-N8 -77°; C10-C11-S13-C14 -51°; N5 on C7 equatorial; C12 on C11 axial; S13 on C11 equatorial; C23 on C22 equatorial; hydrogen bond N8-H···O3 2.13 Å; hydrogen bond N21-H···N8 1.90 Å", "delta_e_ev": 0.000}
{"conformer": "2", "shape": "C1-C2-O3-C4 179°; C2-O3-C4-N5 178°; O3-C4-N5-C6 -178°; C4-N5-C7-N8 37°; C10-C11-S13-C14 -176°; N5 on C7 equatorial; C12 on C11 axial; S13 on C11 equatorial; C23 on C22 equatorial; hydrogen bond N21-H···N24 2.00 Å", "delta_e_ev": 0.135}
{"conformer": "3", "shape": "C1-C2-O3-C4 179°; C2-O3-C4-N5 174°; O3-C4-N5-C6 71°; C4-N5-C7-N8 73°; C10-C11-S13-C14 165°; hydrogen bond N8-H···O3 2.06 Å", "delta_e_ev": 0.182}
{"conformer": "4", "shape": "C1-C2-O3-C4 178°; C2-O3-C4-N5 -69°; O3-C4-N5-C6 -76°; C4-N5-C7-N8 -137°; C10-C11-S13-C14 84°; N5 on C7 equatorial; C12 on C11 axial; S13 on C11 equatorial; C23 on C22 equatorial", "delta_e_ev": 0.338}
{"conformer": "5", "shape": "C1-C2-O3-C4 179°; C2-O3-C4-N5 173°; O3-C4-N5-C6 162°; C4-N5-C7-N8 -74°; C10-C11-S13-C14 -172°; hydrogen bond N21-H···N24 1.99 Å", "delta_e_ev": 0.409}